**Electron affinities of radicals (computed, isolated molecules, 298.15 K, ±0.4 kcal/mol)**

radical	anion	electron affinity (kcal/mol)
[O]C(=O)OC[SiH3]	O=C([O-])OC[SiH3]	87.8